## Computed proton affinities (isolated molecules, 298.15 K, machine-learned potential, ±0.5 kcal/mol)

### C=CC=CC=CS(C)(=O)=O

| ion formed | atom | proton affinity (kcal/mol) |
| --- | --- | --- |
| C=CC=CC=CS(C)(=O)=[OH+] | O | 201.8 |

### C=CC=CC=CSC

| ion formed | atom | proton affinity (kcal/mol) |
| --- | --- | --- |
| C=CC=CC=C[SH+]C | S | 203.3 |

### C=CC=CC=O

| ion formed | atom | proton affinity (kcal/mol) |
| --- | --- | --- |
| C=CC=CC=[OH+] | O | 202.0 |

### C=CC=CCOC

| ion formed | atom | proton affinity (kcal/mol) |
| --- | --- | --- |
| C=CC=CC[OH+]C | O | 197.8 |

### C=CC=CO

| ion formed | atom | proton affinity (kcal/mol) |
| --- | --- | --- |
| C=CC=C[OH2+] | O | 175.4 |

### C=CC=CS(C)(=O)=O

| ion formed | atom | proton affinity (kcal/mol) |
| --- | --- | --- |
| C=CC=CS(C)(=O)=[OH+] | O | 198.3 |

### C=CC=Cc1ccc(C#N)cc1

| ion formed | atom | proton affinity (kcal/mol) |
| --- | --- | --- |
| C=CC=Cc1ccc(C#[NH+])cc1 | N | 198.8 |

### C=CCC=CC=CC=O

| ion formed | atom | proton affinity (kcal/mol) |
| --- | --- | --- |
| C=CCC=CC=CC=[OH+] | O | 207.9 |